## Electron affinities of radicals (calculated, gas phase, 298.15 K, machine-learned potential, ±0.5 kcal/mol)

radical	anion	electron affinity (kcal/mol)
[O]CCCCc1ccccc1	[O-]CCCCc1ccccc1	48.7
CSC1=C[N]C(C(C)C)=N1	CSc1c[n-]c(C(C)C)n1	55.3
C=Cc1ccc2c(c1)[N]C=C2	C=Cc1ccc2cc[n-]c2c1	58.6
CC(=O)Oc1ncc(C([O])=O)cn1	CC(=O)Oc1ncc(C(=O)[O-])cn1	97.4